**Electron affinities of radicals (calculated, isolated molecules, 298.15 K, from a machine-learned potential, ±2 kJ/mol)**

radical,anion,electron affinity (kJ/mol)
[CH2]S(=O)(=O)c1nnnn1C(=CCl)C(=O)OC(F)F,[CH2-]S(=O)(=O)c1nnnn1C(=CCl)C(=O)OC(F)F,326.8
[CH2]S(=O)(=O)c1nnno1,[CH2-]S(=O)(=O)c1nnno1,327.3